# Calculated geometry (isolated molecules, Å, at the energy minimum)

## c1onc2nc3c(cc12)CCOC3, C9H8N2O2

Rotational constants (GHz): 2.393, 0.535, 0.445

21
c1onc2nc3c(cc12)CCOC3 C9H8N2O2
H -0.8185 -0.8760 2.1779
H -1.6357 -3.8607 1.2420
C 0.4712 2.6626 0.3894
C 0.9704 1.4033 -1.4993
C -1.2124 -3.2894 0.4353
C -0.7180 -2.0222 0.3146
N 0.2341 -0.8567 -1.6400
C 0.3033 1.4838 1.3286
C -0.5280 -0.8805 1.1354
C -0.3231 -1.9552 -1.0555
O 1.4544 2.3561 -0.5803
H -0.4776 2.9058 -0.1051
H 0.8183 3.5437 0.9231
C 0.0357 0.2166 0.5570
H 1.2257 1.3722 1.9021
N -0.5609 -3.0838 -1.7029
O -1.1218 -3.9143 -0.7427
H -0.5056 1.6688 2.0371
C 0.3978 0.1666 -0.8472
H 1.7999 1.1127 -2.1378
H 0.1910 1.8466 -2.1318

## c1onnc1C[C@@H]1CCC[C@@H]2CC[C@H]2NC1, C12H19N3O

Rotational constants (GHz): 1.149, 0.287, 0.245

35
c1onnc1C[C@@H]1CCC[C@@H]2CC[C@H]2NC1 C12H19N3O
C 2.0061 -0.5741 -1.1261
H 2.8992 -2.6213 1.0087
C -0.3058 -1.1665 -0.3027
C -1.8011 2.0413 -0.2685
C -0.8907 0.7620 2.8839
H -1.3856 -0.1380 3.2531
C 2.4673 -1.9857 -1.0814
H 0.6904 1.6520 -0.8562
H 0.3784 1.2752 1.2132
C -1.3254 1.4267 -1.5863
H -1.5013 2.1621 -2.3729
H -0.1660 1.0999 3.6203
N 2.5539 -2.7753 -2.2129
H -1.5200 2.7882 2.3431
H -0.0941 -2.2332 -0.3905
H -0.4336 -1.4387 1.6899
C -1.7678 1.1313 0.9431
H 0.5972 1.3172 -2.5589
H -1.3726 -1.0410 -0.5239
C 0.4996 -0.4397 -1.3758
H -2.9110 1.7843 2.7915
C 2.8275 -2.7845 -0.0505
N 0.0201 -0.7813 1.0685
H -2.8183 2.4219 -0.3949
C -0.4121 0.5543 1.4387
H 0.2658 -0.9615 -2.3096
H 2.5487 -0.0474 -1.9130
N 2.9321 -3.9363 -1.9244
H -1.9416 0.5617 -1.8443
H 2.2494 -0.0977 -0.1764
O 3.1281 -3.9994 -0.5134
C 0.1630 1.0439 -1.5950
H -1.1726 2.9128 -0.0557
H -2.4856 0.3119 0.8384
C -1.9216 1.7748 2.3411